## Conformers, calculated (gas phase, atoms numbered as in the SMILES, hydrogens last, from a machine-learned potential, ±0.1 kcal/mol)

### NC/C=C/P

conformer: shape, ΔE (kcal/mol)
1: H6-N1-C2-C3 58°; N1-C2-C3-C4 1°; C3-C4-P5-H12 18°, 0.00
2: H6-N1-C2-C3 -175°; N1-C2-C3-C4 -126°; C3-C4-P5-H12 -20°, 0.10
3: H6-N1-C2-C3 63°; N1-C2-C3-C4 120°; C3-C4-P5-H12 20°, 0.20
4: H6-N1-C2-C3 69°; N1-C2-C3-C4 5°; C3-C4-P5-H12 -113°, 0.20
5: H6-N1-C2-C3 59°; N1-C2-C3-C4 0°; C3-C4-P5-H12 46°, 1.85

### NC/C=C\P

1: H6-N1-C2-C3 -175°; N1-C2-C3-C4 -139°; C3-C4-P5-H12 -171°, 0.00
2: H6-N1-C2-C3 -65°; N1-C2-C3-C4 126°; C3-C4-P5-H12 -138°, 0.32
3: H6-N1-C2-C3 -55°; N1-C2-C3-C4 114°; C3-C4-P5-H12 -140°, 0.48
4: H6-N1-C2-C3 67°; N1-C2-C3-C4 151°; C3-C4-P5-H12 66°, 1.52
5: H6-N1-C2-C3 -67°; N1-C2-C3-C4 6°; C3-C4-P5-H12 75°, 1.76

### O=C(Nc1ccccc1)[C@@H]1C[C@@H]1O[C@H]1C[C@@H]2C[C@@H]2S1

1: O1-C2-N3-C4 -1°; C2-N3-C4-C5 2°; O1-C2-C10-C11 -137°; C11-C12-O13-C14 -155°; C12-O13-C14-C15 176°; hydrogen bond N3-H···O13 2.02 Å, 0.00
2: O1-C2-N3-C4 -2°; C2-N3-C4-C5 -174°; O1-C2-C10-C11 -141°; C11-C12-O13-C14 -173°; C12-O13-C14-C15 64°; hydrogen bond N3-H···O13 1.99 Å, 0.58
3: O1-C2-N3-C4 3°; C2-N3-C4-C5 180°; O1-C2-C10-C11 -122°; C11-C12-O13-C14 86°; C12-O13-C14-C15 164°; hydrogen bond N3-H···O13 1.92 Å, 0.87
4: O1-C2-N3-C4 3°; C2-N3-C4-C5 0°; O1-C2-C10-C11 -119°; C11-C12-O13-C14 77°; C12-O13-C14-C15 86°; hydrogen bond N3-H···O13 1.89 Å, 2.12
5: O1-C2-N3-C4 2°; C2-N3-C4-C5 -3°; O1-C2-C10-C11 -126°; C11-C12-O13-C14 80°; C12-O13-C14-C15 160°; hydrogen bond N3-H···O13 1.96 Å, 2.75

### CC(=O)O/C=C(/C)C=O

1: C1-C2-O4-C5 180°; C2-O4-C5-C6 -180°; C5-C6-C8-O9 180°, 0.00
2: C1-C2-O4-C5 180°; C2-O4-C5-C6 179°; C5-C6-C8-O9 0°, 4.26
3: C1-C2-O4-C5 4°; C2-O4-C5-C6 -159°; C5-C6-C8-O9 180°, 6.84

### OB(O)c1ccc(CSc2ccon2)cc1

1: H17-O1-B2-O3 0°; O1-B2-O3-H18 -180°; O1-B2-C4-C5 1°; C6-C7-C8-S9 -70°; C7-C8-S9-C10 -74°, 0.00
2: H17-O1-B2-O3 -1°; O1-B2-O3-H18 178°; O1-B2-C4-C5 174°; C6-C7-C8-S9 -72°; C7-C8-S9-C10 -77°, 0.20
3: H17-O1-B2-O3 175°; O1-B2-O3-H18 175°; O1-B2-C4-C5 -28°; C6-C7-C8-S9 -83°; C7-C8-S9-C10 180°, 2.87
4: H17-O1-B2-O3 -1°; O1-B2-O3-H18 0°; O1-B2-C4-C5 -1°; C6-C7-C8-S9 -63°; C7-C8-S9-C10 -61°, 4.38
5: H17-O1-B2-O3 174°; O1-B2-O3-H18 175°; O1-B2-C4-C5 152°; C6-C7-C8-S9 -108°; C7-C8-S9-C10 76°, 6.24

### COC[C@@H]1CC[C@@H](C2CCC2)C1=O

1: C1-O2-C3-C4 172°; O2-C3-C4-C5 55°; C6-C7-C8-C9 -170°, 0.00
2: C1-O2-C3-C4 174°; O2-C3-C4-C5 55°; C6-C7-C8-C9 57°, 0.29
3: C1-O2-C3-C4 -179°; O2-C3-C4-C5 -64°; C6-C7-C8-C9 -170°, 0.57
4: C1-O2-C3-C4 174°; O2-C3-C4-C5 56°; C6-C7-C8-C9 -67°, 0.91
5: C1-O2-C3-C4 173°; O2-C3-C4-C5 55°; C6-C7-C8-C9 46°, 1.13